**Calculated bond dissociation enthalpy by substituent (gas phase, 298.15 K, ±0.4 kcal/mol)**

substituent: molecule; product; bond dissociation enthalpy (kcal/mol)
H: O=CCC(=O)S; O=C[CH]C(=O)S + [H]; 90.4
methyl: CC(=O)CC(=O)S; CC(=O)[CH]C(=O)S + [H]; 91.7
hydroxy: O=C(O)CC(=O)S; O=C(O)[CH]C(=O)S + [H]; 91.7
methoxy: COC(=O)CC(=O)S; COC(=O)[CH]C(=O)S + [H]; 93.1
chloromethyl: O=C(S)CC(=O)CCl; O=C(S)[CH]C(=O)CCl + [H]; 93.2
phenyl: O=C(S)CC(=O)c1ccccc1; O=C(S)[CH]C(=O)c1ccccc1 + [H]; 93.3
oxiranyl: O=C(S)CC(=O)C1CO1; O=C(S)[CH]C(=O)C1CO1 + [H]; 94.2